**Reaction enthalpies from bond strengths, calculated (isolated molecules, 298.15 K, bond dissociation enthalpies in kcal/mol, machine-learned potential, ±0.6 kcal/mol)**

N#Cc1cccc(S(=O)(=O)NCC=O)c1 + O → O=CO + CNS(=O)(=O)c1cccc(C#N)c1; broken C-C in N#Cc1cccc(S(=O)(=O)NCC=O)c1 78.9, O-H in O 118.6; formed C-O in O=CO 109.2, C-H in CNS(=O)(=O)c1cccc(C#N)c1 95.3; ΔH 197.5 - 204.5 = -7.0 kcal/mol

N#Cc1cccc(S(=O)(=O)NCCN)c1 + C → CCNS(=O)(=O)c1cccc(C#N)c1 + CN; broken C-C in N#Cc1cccc(S(=O)(=O)NCCN)c1 81.0, C-H in C 104.7; formed C-C in CCNS(=O)(=O)c1cccc(C#N)c1 85.9, C-H in CN 92.7; ΔH 185.7 - 178.6 = 7.1 kcal/mol

N#Cc1cccc(S(=O)(=O)NCCl)c1 + [H][H] → N#Cc1cccc(S(N)(=O)=O)c1 + CCl; broken N-C in N#Cc1cccc(S(=O)(=O)NCCl)c1 89.1, H-H in [H][H] 104.1; formed N-H in N#Cc1cccc(S(N)(=O)=O)c1 106.5, C-H in CCl 99.1; ΔH 193.2 - 205.6 = -12.4 kcal/mol

N#Cc1cccc(S(=O)(=O)NCF)c1 + N → N#Cc1cccc(S(N)(=O)=O)c1 + NCF; broken S-N in N#Cc1cccc(S(=O)(=O)NCF)c1 74.8, N-H in N 107.2; formed S-N in N#Cc1cccc(S(N)(=O)=O)c1 77.4, N-H in NCF 104.0; ΔH 182.0 - 181.4 = 0.6 kcal/mol

NC(=O)CNS(=O)(=O)c1cccc(C=O)c1 + [H][H] → N + O=CCNS(=O)(=O)c1cccc(C=O)c1; broken N-C in NC(=O)CNS(=O)(=O)c1cccc(C=O)c1 101.6, H-H in [H][H] 104.1; formed N-H in N 107.2, C-H in O=CCNS(=O)(=O)c1cccc(C=O)c1 90.5; ΔH 205.7 - 197.7 = 8.0 kcal/mol

NC(=O)CNS(=O)(=O)c1cccc(CO)c1 + CCl → CNC(=O)CNS(=O)(=O)c1cccc(CO)c1 + Cl; broken N-H in NC(=O)CNS(=O)(=O)c1cccc(CO)c1 114.0, C-Cl in CCl 83.6; formed N-C in CNC(=O)CNS(=O)(=O)c1cccc(CO)c1 96.0, H-Cl in Cl 103.0; ΔH 197.6 - 199.0 = -1.4 kcal/mol